Calculated enthalpies of homolysis (gas phase, 298.15 K, ±0.5 kcal/mol)

COc1c(C)cc(O)cc1C#N

bond	radicals formed	enthalpy of homolysis (kcal/mol)
C-O	[CH3] + Cc1cc(O)cc(C#N)c1[O]	58.4
O-H	COc1c(C)cc([O])cc1C#N + [H]	85.6
C-H	[CH2]c1cc(O)cc(C#N)c1OC + [H]	89.9
C-H	[CH2]Oc1c(C)cc(O)cc1C#N + [H]	97.5
C-O	C[O] + Cc1[c]c(C#N)cc(O)c1	101.0
C-C	COc1[c]cc(O)cc1C#N + [CH3]	102.8
C-O	COc1c(C)c[c]cc1C#N + [OH]	111.2
C-H	COc1c(C)[c]c(O)cc1C#N + [H]	113.2
C-H	COc1c(C#N)[c]c(O)cc1C + [H]	114.9
C-C	COc1[c]cc(O)cc1C + [C]#N	131.3

CSCc1nn[nH]n1

bond	radicals formed	enthalpy of homolysis (kcal/mol)
C-S	C[S] + [CH2]c1nn[nH]n1	64.3
C-S	[CH3] + [S]Cc1nn[nH]n1	75.3
C-H	CS[CH]c1nn[nH]n1 + [H]	86.7
C-H	[CH2]SCc1nn[nH]n1 + [H]	94.5
C-C	[CH2]SC + [c]1nn[nH]n1	106.4
N-H	CSCC1=N[N]N=N1 + [H]	108.3